Calculated tautomeric equilibria (isolated molecules, 298.15 K, ±0.02 eV)

tautomer A: tautomer B | ΔH (A to B) (eV) | ΔG (A to B) (eV) | B at equilibrium (%)
C=C(O)NC1CNCO1: CC(=O)NC1CNCO1 | -1.056 | -1.073 | >99
CC(O)=NC1CNCO1: CC(=O)NC1CNCO1 | -0.423 | -0.442 | >99
COCCC(N=O)c1ccc(C#N)cc1: COCCC(=NO)c1ccc(C#N)cc1 | -0.802 | -0.777 | >99
OCCOC(O)C(O)=Cc1ccccc1: O=C(OCCO)C(O)Cc1ccccc1 | -0.979 | -0.999 | >99
OCCOC(O)=C(O)Cc1ccccc1: O=C(OCCO)C(O)Cc1ccccc1 | -1.149 | -1.166 | >99
O=C(Cc1ccccc1)C(O)OCCO: O=C(OCCO)C(O)Cc1ccccc1 | -0.620 | -0.601 | >99
CC(O)=CC(N)(C#N)CO: CC(=O)CC(N)(C#N)CO | -0.377 | -0.395 | >99
C=C(O)CC(N)(C#N)CO: CC(=O)CC(N)(C#N)CO | -0.554 | -0.572 | >99